Calculated geometry (isolated molecules, Å, at the energy minimum)

24
C10H8FNO4
H -1.069 1.811 2.804
C -0.915 0.317 -1.959
C -0.521 0.909 0.916
F -1.533 -2.298 -2.392
O 1.136 -0.868 -1.767
C 0.730 0.666 2.927
O 1.858 0.464 4.927
C 0.287 -0.212 -1.201
C 1.508 -0.404 0.948
C -0.914 -0.211 -3.375
H 2.219 -1.016 0.414
H -1.371 1.316 0.390
C -1.115 -1.699 -3.567
H -0.168 -2.141 -3.868
H 2.509 -0.518 2.858
H -0.878 1.406 -1.999
C 0.412 0.112 0.253
H -1.828 0.013 -1.446
N 0.899 0.963 4.359
H -1.870 -1.863 -4.334
O 0.071 1.689 4.886
O -0.755 0.500 -4.336
C 1.674 -0.131 2.296
C -0.365 1.195 2.267

Structure: O=C(CF)CC(=O)c1ccc([N+](=O)[O-])cc1

34
C8H20N4O2
C 0.472 1.102 -1.806
C -0.776 -1.055 -1.948
N -0.459 -1.064 2.042
C -0.954 0.426 0.050
H -1.871 0.668 -0.499
N 1.988 -0.191 0.498
H 2.418 0.621 0.067
H -2.684 1.506 1.739
H -1.433 -2.291 3.249
H 0.917 1.849 -1.141
N -0.863 -1.462 3.351
H 1.837 -1.140 -1.404
H -1.456 1.254 2.996
N 1.393 0.813 -2.903
C -1.682 1.130 1.937
H -2.347 -0.917 1.221
H 1.311 1.568 -3.575
H -0.854 2.649 0.482
H -0.130 -1.462 -2.724
H -0.416 1.556 -2.254
C -0.654 1.674 0.920
H 0.356 1.655 1.321
C 1.234 -0.933 -0.515
H 0.377 -2.060 0.790
H 0.396 -0.522 2.133
H -1.450 -0.745 3.770
C -1.466 -0.286 1.337
C 0.010 -0.135 -1.013
H 3.175 0.184 -2.682
H -1.582 -0.500 -2.432
O 0.918 -2.199 -0.014
O 2.734 0.987 -2.398
H -1.206 -1.888 -1.396
H 2.748 -0.790 0.800

Structure: C[C@@](CNO)([C@@H]1CC[C@@H]1NN)[C@@H](N)O

34
C8H20N4O2
C 1.194 0.652 -1.834
H 1.782 -0.701 -0.256
C 0.747 -0.592 -2.626
H 0.072 -2.989 -2.044
H 2.457 0.666 1.595
O -2.677 2.403 -0.280
N -0.747 -3.032 -0.203
H 2.210 1.928 0.381
O -1.261 -0.880 1.499
N 0.193 -2.519 -1.153
C 1.740 1.391 1.206
H -0.399 -0.268 3.795
H -1.091 -1.673 0.953
N -1.742 1.302 -0.283
N -0.127 0.407 3.092
C -0.017 -0.273 1.827
H -1.036 -0.789 -1.375
H -1.630 -3.271 -0.643
H 1.592 -1.245 -2.848
C -0.557 1.779 0.421
C 0.894 -0.120 -0.527
H -0.358 -3.876 0.194
H 1.515 2.094 2.004
H -2.861 2.523 -1.213
H -2.179 0.607 0.314
H -0.881 1.082 3.048
C 0.472 0.679 0.716
H -0.088 2.542 -0.201
H 0.156 -0.440 -3.526
H 0.496 1.474 -1.979
H 2.211 1.006 -1.989
H -0.835 2.279 1.356
H 0.741 -1.056 1.946
C 0.013 -1.090 -1.371

Structure: C[C@@](CNO)([C@@H]1CC[C@H]1NN)[C@@H](N)O